Conformers, computed (gas phase, atoms numbered as in the SMILES, hydrogens last, ±0.4 kJ/mol):

**CC(C)(C)CC(O)(O)c1ccncc1**

conformer: shape | ΔE (kJ/mol)
1: C1-C2-C5-C6 69°; C2-C5-C6-O7 -179°; C5-C6-O7-H26 179°; C5-C6-O8-H27 51°; C5-C6-C9-C10 115° | 0.0
2: C1-C2-C5-C6 79°; C2-C5-C6-O7 -48°; C5-C6-O7-H26 -177°; C5-C6-O8-H27 -56°; C5-C6-C9-C10 80° | 0.0
3: C1-C2-C5-C6 63°; C2-C5-C6-O7 -57°; C5-C6-O7-H26 -52°; C5-C6-O8-H27 -176°; C5-C6-C9-C10 62° | 0.6
4: C1-C2-C5-C6 -73°; C2-C5-C6-O7 -68°; C5-C6-O7-H26 -171°; C5-C6-O8-H27 53°; C5-C6-C9-C10 71° | 1.8
5: C1-C2-C5-C6 77°; C2-C5-C6-O7 72°; C5-C6-O7-H26 177°; C5-C6-O8-H27 60°; C5-C6-C9-C10 97° | 5.4

**CC(C)C(O)(O)CC(F)(F)F**

1: C1-C2-C4-O5 55°; C2-C4-O5-H19 62°; C2-C4-O6-H20 179°; C2-C4-C7-C8 173°; C4-C7-C8-F9 47° | 0.0
2: C1-C2-C4-O5 -62°; C2-C4-O5-H19 -63°; C2-C4-O6-H20 -176°; C2-C4-C7-C8 -176°; C4-C7-C8-F9 -165° | 1.0
3: C1-C2-C4-O5 -57°; C2-C4-O5-H19 57°; C2-C4-O6-H20 179°; C2-C4-C7-C8 -65°; C4-C7-C8-F9 -64° | 2.3
4: C1-C2-C4-O5 -61°; C2-C4-O5-H19 -171°; C2-C4-O6-H20 170°; C2-C4-C7-C8 -177°; C4-C7-C8-F9 -59° | 7.8

**CC(C)C(O)(O)CCN**

1: C1-C2-C4-O5 174°; C2-C4-O5-H17 161°; C2-C4-O6-H18 75°; C2-C4-C7-C8 179°; C4-C7-C8-N9 65°; hydrogen bond O5-H···N9 1.88 Å | 0.0
2: C1-C2-C4-O5 -61°; C2-C4-O5-H17 -76°; C2-C4-O6-H18 -158°; C2-C4-C7-C8 179°; C4-C7-C8-N9 -65°; hydrogen bond O6-H···N9 1.87 Å | 0.0
3: C1-C2-C4-O5 -62°; C2-C4-O5-H17 -71°; C2-C4-O6-H18 -178°; C2-C4-C7-C8 149°; C4-C7-C8-N9 42°; hydrogen bond O6-H···N9 1.95 Å | 8.0
4: C1-C2-C4-O5 -60°; C2-C4-O5-H17 -87°; C2-C4-O6-H18 -87°; C2-C4-C7-C8 58°; C4-C7-C8-N9 63°; hydrogen bond O5-H···N9 1.92 Å | 10.7
5: C1-C2-C4-O5 -61°; C2-C4-O5-H17 68°; C2-C4-O6-H18 157°; C2-C4-C7-C8 -107°; C4-C7-C8-N9 -67°; hydrogen bond O6-H···N9 1.90 Å | 11.4